Geometry, calculated (isolated molecules, Å, at the energy minimum)

25
C10H11ClN2O
H 1.788 -2.305 0.729
C -0.372 2.288 -2.810
C -0.103 0.081 -1.879
C -0.423 0.758 2.143
H -0.658 2.927 -3.633
H 0.856 2.446 0.355
H 0.191 3.917 -1.530
N -0.545 1.717 2.777
C 0.442 -1.533 2.230
C 0.478 2.027 -0.566
H 1.228 -1.037 2.803
C 0.104 2.844 -1.628
C 0.365 0.648 -0.700
O 0.771 -0.186 0.327
H -1.928 -0.193 0.280
N -1.496 -0.892 0.869
H -0.829 0.469 -3.857
Cl -0.042 -3.768 0.660
C -0.471 0.906 -2.936
C -0.218 -0.475 1.337
H -0.156 -0.996 -1.962
H -0.305 -1.901 2.930
H 1.650 -3.298 2.194
C 1.110 -2.673 1.491
H -1.436 -1.772 0.376

Structure: N#C[C@](N)(CCCl)Oc1ccccc1

41
C15H22ClNO2
H -0.838 -0.965 2.634
N -0.105 2.063 -1.171
H 2.887 -1.334 -1.593
Cl 3.382 3.723 -0.826
O -2.107 1.097 -1.574
C 2.126 -0.790 -2.149
H 2.036 -0.295 1.869
C 1.054 2.330 -0.455
H -2.799 -1.769 1.760
H -3.311 0.867 0.521
C -1.154 0.650 0.583
C 0.031 -1.099 1.983
O 0.791 -0.696 -0.212
H -0.658 1.339 1.260
C -0.033 2.696 -2.401
H -1.270 -2.704 0.114
H 2.347 0.275 -2.089
H -3.664 -1.441 0.270
C -2.570 0.289 1.066
H 0.865 0.857 2.523
C 0.484 -2.553 2.072
C 1.830 3.126 -1.240
H 0.514 -2.138 -1.668
H -0.331 -3.255 1.904
H -0.851 2.610 -3.092
H -2.671 0.528 2.123
C -0.406 -0.728 0.547
H -0.002 -0.514 -2.134
C -1.513 -1.649 0.021
H -1.684 -1.434 -1.033
C -1.198 1.267 -0.793
C 1.151 3.365 -2.474
C 1.150 -0.194 2.494
C -2.748 -1.228 0.816
H 0.894 -2.757 3.060
C 0.756 -1.076 -1.582
H 1.266 -2.747 1.337
H 1.507 3.963 -3.294
H 2.171 -1.097 -3.193
H 1.416 -0.480 3.512
H 1.255 1.897 0.505

Structure: CCO[C@]1(C(C)C)CCC[C@@H]1C(=O)n1ccc(Cl)c1

16
C3H7NO4Si
N 0.568 -0.080 -2.280
H 1.105 -0.201 -3.123
O 0.211 2.122 -2.724
O 0.903 -1.984 2.380
O -1.232 0.166 0.507
H -1.227 -0.652 2.372
O 0.686 -1.797 0.158
H 0.078 0.494 2.084
C 0.084 1.144 -1.992
Si -0.876 1.496 -0.398
C -0.529 -0.290 1.617
H -2.147 2.110 -0.792
H 0.517 -0.822 -1.599
H -0.049 2.406 0.422
H 1.505 -2.685 2.101
C 0.403 -1.428 1.268

Structure: NC(=O)[SiH2]OCC(=O)O

25
C11H9N3O2
N 1.488 0.713 2.304
C 2.452 -0.103 1.835
O -0.549 -0.835 -1.743
H 0.637 0.821 1.781
C -1.369 1.387 -1.392
C -1.416 0.036 -1.090
H -2.361 -1.541 -0.005
H -3.928 2.416 0.579
C 2.595 -2.175 -1.289
C -2.279 2.244 -0.784
H -2.254 3.300 -1.014
H -0.630 1.751 -2.092
C 2.107 -0.764 0.525
C -3.256 0.386 0.396
C 0.639 -1.077 -1.158
H 1.638 1.192 3.171
C -3.220 1.747 0.111
H 3.234 -2.855 -1.836
H 3.962 -1.826 0.371
C 3.007 -1.619 -0.082
H -3.990 -0.005 1.085
C -2.351 -0.480 -0.208
O 3.517 -0.315 2.384
N 1.414 -1.915 -1.842
N 0.912 -0.483 -0.007

Structure: NC(=O)c1ccnc(Oc2ccccc2)n1